Calculated conformers of Cc1c(/C=N/c2cccc(Br)c2)ccc2c1C[C@@H](N)C2 (gas phase, atoms numbered as in the SMILES, hydrogens last, from a machine-learned potential, ±0.4 kJ/mol):

conformer	shape	relative energy (kJ/mol)
1	C2-C3-C4-N5 -173°; C4-N5-C6-C7 -138°; C17-C18-N19-H34 -60°	0.00
2	C2-C3-C4-N5 176°; C4-N5-C6-C7 -44°; C17-C18-N19-H34 57°	0.38
3	C2-C3-C4-N5 -3°; C4-N5-C6-C7 138°; C17-C18-N19-H34 65°	1.24
4	C2-C3-C4-N5 -178°; C4-N5-C6-C7 44°; C17-C18-N19-H34 179°	1.72
5	C2-C3-C4-N5 -174°; C4-N5-C6-C7 45°; C17-C18-N19-H34 56°	1.86